Distorted molecules, calculated positions (Å), relaxed positions (Å), forces (eV/Å, ±0.009) and work on the way back, half of force times distance (eV). Atoms in the order of the SMILES, hydrogens last

C=CO[C@@H](C)/C=C/COC

{"atoms": ["C", "C", "O", "C", "C", "C", "C", "C", "O", "C", "H", "H", "H", "H", "H", "H", "H", "H", "H", "H", "H", "H", "H", "H"],
 "positions": [[-0.85, -1.41, 1.91], [0.23, -0.54, 2.28], [0.67, 0.78, 1.94], [-0.42, 1.17, 1.13], [0.1, 2.88, 1.17], [-0.22, 0.87, -0.32], [0.82, 0.24, -0.71], [0.95, -0.27, -2.32], [0.83, -1.63, -2.43], [-0.47, -2.27, -2.19], [-1.45, -0.95, 1.2], [-0.99, -2.27, 2.33], [0.87, -1.06, 3.06], [-1.22, 1.15, 1.51], [-0.12, 3.14, 2.23], [1.15, 3.0, 1.01], [-0.61, 3.38, 0.65], [-0.99, 1.38, -0.84], [1.56, -0.24, -0.11], [0.2, 0.14, -2.87], [1.86, 0.22, -2.65], [-0.41, -2.14, -1.22], [-1.0, -1.84, -2.51], [-0.26, -3.25, -2.43]],
 "relaxed_positions": [[-0.81, -1.33, 1.97], [0.25, -0.62, 2.35], [0.61, 0.63, 1.97], [-0.28, 1.33, 1.11], [0.05, 2.8, 1.27], [-0.17, 0.9, -0.32], [0.79, 0.11, -0.81], [0.89, -0.26, -2.26], [0.9, -1.66, -2.46], [-0.34, -2.25, -2.13], [-1.53, -0.99, 1.24], [-0.95, -2.31, 2.41], [0.97, -1.0, 3.07], [-1.31, 1.15, 1.46], [-0.1, 3.12, 2.3], [1.08, 2.98, 0.98], [-0.6, 3.4, 0.62], [-0.92, 1.3, -0.99], [1.53, -0.32, -0.14], [0.08, 0.2, -2.82], [1.84, 0.08, -2.67], [-0.57, -2.14, -1.07], [-1.16, -1.81, -2.71], [-0.27, -3.31, -2.37]],
 "forces": [[4.6, 9.15, -1.53], [0.46, -3.73, 2.21], [-2.99, -4.98, 0.59], [15.16, 6.95, -6.63], [-1.62, -3.42, 3.38], [-2.29, 1.0, 3.34], [1.73, -2.85, -5.57], [0.03, 0.77, 4.41], [2.07, -1.06, -1.36], [23.92, -14.2, 10.43], [-1.74, -0.18, -1.32], [-0.61, -5.08, 2.54], [-0.29, 1.27, -0.98], [-11.75, -0.75, 5.65], [0.39, -0.15, -0.5], [0.33, -0.21, -0.73], [-1.4, 1.96, -2.25], [-0.38, -0.15, -1.38], [0.17, -0.01, 0.67], [-2.42, 1.8, -1.33], [0.82, -1.01, -0.44], [-1.28, -0.17, 5.6], [-22.48, 16.83, -13.94], [-0.44, -1.78, -0.86]],
 "work": [[0.41], [0.23], [0.47], [1.68], [0.35], [-0.04], [0.44], [0.14], [0.11], [1.73], [0.05], [0.19], [0.02], [0.39], [-0.01], [0.0], [0.05], [0.1], [-0.01], [0.17], [0.07], [0.52], [3.44], [0.03]]}

Sum of the work: 10.50 eV. Energy above the relaxed shape: 9.29 eV

O=CC[C@@H](CO)CCCO

{"atoms": ["O", "C", "C", "C", "C", "O", "C", "C", "C", "O", "H", "H", "H", "H", "H", "H", "H", "H", "H", "H", "H", "H", "H", "H"],
 "positions": [[2.31, -0.38, -0.79], [1.55, -1.25, -1.3], [0.09, -1.13, -1.27], [-0.59, 0.13, -0.61], [-1.82, 0.49, -1.31], [-1.67, 0.77, -2.71], [-0.86, -0.07, 0.91], [0.32, -0.37, 1.81], [1.18, 0.85, 2.19], [1.63, 1.6, 1.1], [1.96, -2.1, -1.79], [-0.32, -2.06, -0.8], [-0.24, -1.14, -2.32], [0.15, 0.95, -0.68], [-2.59, -0.32, -1.27], [-2.3, 1.35, -0.8], [-1.14, 1.59, -2.78], [-1.39, 0.79, 1.28], [-1.54, -0.96, 0.97], [-0.02, -0.84, 2.74], [1.0, -1.11, 1.35], [1.95, 0.57, 2.85], [0.47, 1.55, 2.78], [2.01, 1.0, 0.52]],
 "relaxed_positions": [[2.32, -0.42, -0.82], [1.54, -1.22, -1.28], [0.05, -1.11, -1.26], [-0.56, 0.12, -0.59], [-1.85, 0.5, -1.31], [-1.66, 0.77, -2.69], [-0.86, -0.1, 0.89], [0.33, -0.37, 1.8], [1.12, 0.87, 2.19], [1.6, 1.63, 1.1], [1.93, -2.12, -1.78], [-0.34, -2.04, -0.83], [-0.25, -1.14, -2.32], [0.14, 0.96, -0.69], [-2.56, -0.33, -1.27], [-2.31, 1.35, -0.8], [-1.14, 1.58, -2.76], [-1.39, 0.78, 1.27], [-1.56, -0.94, 0.97], [-0.02, -0.82, 2.73], [1.01, -1.1, 1.35], [1.94, 0.58, 2.85], [0.47, 1.55, 2.76], [2.03, 1.02, 0.48]],
 "forces": [[-1.65, -2.69, -1.6], [1.72, 4.05, 2.43], [-1.75, 0.06, 0.51], [2.77, -0.73, 0.92], [-2.27, 0.5, -0.72], [0.8, 0.93, 0.38], [-0.19, -1.72, -0.81], [1.22, 0.16, -0.28], [-3.25, 1.07, 0.71], [-0.75, 1.46, 1.35], [0.64, -1.01, -0.59], [0.24, 0.53, -0.46], [-0.04, -0.23, -0.01], [-0.43, -0.21, -0.15], [0.6, 0.33, -0.01], [0.29, -0.35, -0.26], [-0.65, -1.05, 0.09], [-0.44, 0.61, 0.31], [0.21, 0.75, 0.03], [-0.09, 0.13, 0.06], [-0.35, 0.08, 0.0], [1.06, -0.36, 0.67], [1.23, -0.89, -0.82], [1.09, -1.4, -1.75]],
 "work": [[0.07], [0.08], [0.04], [0.05], [0.04], [0.01], [0.03], [0.01], [0.11], [0.03], [0.0], [0.01], [0.0], [0.0], [0.01], [0.0], [0.01], [0.0], [0.01], [0.0], [0.0], [-0.01], [0.01], [0.03]]}

Sum of the work: 0.52 eV. Energy above the relaxed shape: 0.55 eV

CC#CC1=CCC[C@@H]1c1ccc(F)cc1

{"atoms": ["C", "C", "C", "C", "C", "C", "C", "C", "C", "C", "C", "C", "F", "C", "C", "H", "H", "H", "H", "H", "H", "H", "H", "H", "H", "H", "H", "H"],
 "positions": [[2.79, -1.46, -2.66], [2.23, -0.55, -1.75], [1.74, 0.24, -0.91], [1.07, 1.13, -0.09], [1.76, 2.15, 0.7], [0.75, 2.86, 1.44], [-0.52, 2.08, 1.37], [-0.41, 1.25, 0.13], [-1.03, -0.17, 0.22], [-2.12, -0.48, -0.55], [-2.77, -1.66, -0.47], [-2.29, -2.65, 0.45], [-2.87, -3.84, 0.6], [-1.16, -2.33, 1.13], [-0.55, -1.12, 1.11], [2.3, -2.3, -2.67], [2.61, -1.09, -3.68], [3.82, -1.61, -2.55], [2.85, 2.23, 0.75], [0.61, 3.87, 1.01], [1.1, 3.04, 2.54], [-0.66, 1.42, 2.2], [-1.55, 2.69, 1.27], [-0.79, 1.7, -0.71], [-2.6, 0.34, -1.22], [-3.75, -1.85, -0.9], [-0.77, -3.13, 1.89], [0.39, -0.9, 1.59]],
 "relaxed_positions": [[2.76, -1.46, -2.73], [2.2, -0.52, -1.76], [1.74, 0.27, -0.97], [1.12, 1.17, -0.06], [1.73, 2.1, 0.7], [0.74, 2.92, 1.47], [-0.55, 2.08, 1.38], [-0.39, 1.21, 0.11], [-1.05, -0.14, 0.21], [-2.2, -0.42, -0.52], [-2.83, -1.66, -0.42], [-2.29, -2.6, 0.43], [-2.89, -3.8, 0.54], [-1.14, -2.36, 1.17], [-0.53, -1.12, 1.05], [2.25, -2.43, -2.65], [2.63, -1.09, -3.74], [3.82, -1.61, -2.55], [2.79, 2.28, 0.7], [0.61, 3.9, 1.01], [1.04, 3.09, 2.51], [-0.61, 1.41, 2.24], [-1.45, 2.68, 1.36], [-0.81, 1.73, -0.76], [-2.61, 0.32, -1.19], [-3.72, -1.89, -0.98], [-0.75, -3.13, 1.82], [0.37, -0.91, 1.62]],
 "forces": [[1.02, 3.72, -2.48], [-1.93, 3.39, 3.84], [1.31, -2.75, -3.17], [3.03, 3.56, 2.85], [-1.45, -4.4, -2.96], [0.7, 3.06, 3.1], [-3.34, 0.95, -0.55], [1.09, -3.56, 0.85], [0.51, 1.93, 0.09], [-1.41, 2.79, -1.79], [-1.37, -3.25, 1.55], [-0.33, 2.34, -2.09], [-0.21, -0.07, -0.03], [1.14, -4.16, 3.74], [0.87, 1.63, -1.12], [-2.44, -4.89, 0.37], [0.39, 0.11, 0.29], [1.7, -0.26, 0.31], [-0.45, 0.19, -0.04], [0.06, -0.12, 0.24], [-0.74, -0.19, -1.78], [0.08, -0.28, 0.63], [2.39, -0.87, 0.58], [-1.27, 1.24, -2.03], [1.05, -1.46, 1.16], [0.42, 0.15, -0.36], [-0.68, 1.51, -1.65], [-0.12, -0.27, 0.46]],
 "work": [[0.07], [0.06], [0.05], [0.19], [0.13], [0.13], [0.05], [0.07], [0.02], [0.11], [0.08], [0.08], [0.0], [0.15], [0.04], [0.38], [0.0], [0.0], [0.02], [0.0], [0.04], [0.02], [0.15], [0.08], [0.03], [0.02], [0.05], [0.01]]}

Sum of the work: 2.04 eV. Energy above the relaxed shape: 2.06 eV